# Bond dissociation enthalpies of CC(C)C=Cn1cc(OC(O)(CF)Cc2ncncn2)cn1, calculated (isolated molecules, 298.15 K, machine-learned potential, ±3 kJ/mol)

bond,radicals formed,bond dissociation enthalpy (kJ/mol)
C-H,CC(C)C=Cn1[c]c(OC(O)(CF)Cc2ncncn2)cn1 + [H],503
C-H,CC(C)C=Cn1cc(OC(O)(CF)Cc2ncncn2)[c]n1 + [H],495
C-F,[CH2]C(O)(Cc1ncncn1)Oc1cnn(C=CC(C)C)c1 + [F],473
O-H,CC(C)C=Cn1cc(OC([O])(CF)Cc2ncncn2)cn1 + [H],467
C-H,CC(C)C=[C]n1cc(OC(O)(CF)Cc2ncncn2)cn1 + [H],465
C-H,CC(C)[C]=Cn1cc(OC(O)(CF)Cc2ncncn2)cn1 + [H],459
C-H,CC(C)C=Cn1cc(OC(O)(CF)Cc2n[c]ncn2)cn1 + [H],456
C-C,[CH2]C(O)(CF)Oc1cnn(C=CC(C)C)c1 + [c]1ncncn1,452
C-O,CC(C)C=Cn1c[c]cn1 + [O]C(O)(CF)Cc1ncncn1,451
C-O,CC(C)C=Cn1cc(O[C](CF)Cc2ncncn2)cn1 + [OH],431
C-H,CC(C)C=Cn1cc(OC(O)([CH]F)Cc2ncncn2)cn1 + [H],428
C-C,C[CH]C + [CH]=Cn1cc(OC(O)(CF)Cc2ncncn2)cn1,427
C-H,[CH2]C(C)C=Cn1cc(OC(O)(CF)Cc2ncncn2)cn1 + [H],426
C-N,[CH]=CC(C)C + OC(CF)(Cc1ncncn1)OC1=C[N]N=C1,424
C-H,CC(C)C=Cn1cc(OC(O)([CH]c2ncncn2)CF)cn1 + [H],392
C-C,CC(C)C=Cn1cc(O[C](O)Cc2ncncn2)cn1 + [CH2]F,390
C-C,CC(C)C=Cn1cc(O[C](O)CF)cn1 + [CH2]c1ncncn1,352
C-H,C[C](C)C=Cn1cc(OC(O)(CF)Cc2ncncn2)cn1 + [H],342
C-C,[CH3] + C[CH]C=Cn1cc(OC(O)(CF)Cc2ncncn2)cn1,306
C-O,CC(C)C=Cn1cc([O])cn1 + O[C](CF)Cc1ncncn1,267